Bond dissociation enthalpy by substituent (calculated, gas phase, 298.15 K, machine-learned potential, ±2 kJ/mol)

substituent: molecule | product | bond dissociation enthalpy (kJ/mol)
- dimethylamino: CN(C)CCCCC(C)(C)C | CN(C)CCC[CH]C(C)(C)C + [H] | 411
- carboxy: CC(C)(C)CCCCC(=O)O | CC(C)(C)[CH]CCCC(=O)O + [H] | 413
- vinyl: C=CCCCCC(C)(C)C | C=CCCC[CH]C(C)(C)C + [H] | 413
- nitro: CC(C)(C)CCCC[N+](=O)[O-] | CC(C)(C)[CH]CCC[N+](=O)[O-] + [H] | 414
- cyano: CC(C)(C)CCCCC#N | CC(C)(C)[CH]CCCC#N + [H] | 414
- formyl: CC(C)(C)CCCCC=O | CC(C)(C)[CH]CCCC=O + [H] | 414
- carbamoyl: CC(C)(C)CCCCC(N)=O | CC(C)(C)[CH]CCCC(N)=O + [H] | 414
- chloro: CC(C)(C)CCCCCl | CC(C)(C)[CH]CCCCl + [H] | 415
- mercapto: CC(C)(C)CCCCS | CC(C)(C)[CH]CCCS + [H] | 415
- cyclopropyl: CC(C)(C)CCCCC1CC1 | CC(C)(C)[CH]CCCC1CC1 + [H] | 415
- acetyl: CC(=O)CCCCC(C)(C)C | CC(=O)CCC[CH]C(C)(C)C + [H] | 415
- tert-butyl: CC(C)(C)CCCCC(C)(C)C | CC(C)(C)[CH]CCCC(C)(C)C + [H] | 415
- methoxy: COCCCCC(C)(C)C | COCCC[CH]C(C)(C)C + [H] | 415
- amino: CC(C)(C)CCCCN | CC(C)(C)[CH]CCCN + [H] | 415
- aminomethyl: CC(C)(C)CCCCCN | CC(C)(C)[CH]CCCCN + [H] | 415
- hydroxy: CC(C)(C)CCCCO | CC(C)(C)[CH]CCCO + [H] | 415
- methylthio: CSCCCCC(C)(C)C | CSCCC[CH]C(C)(C)C + [H] | 415
- benzyl: CC(C)(C)CCCCCc1ccccc1 | CC(C)(C)[CH]CCCCc1ccccc1 + [H] | 415
- H: CCCCC(C)(C)C | CCC[CH]C(C)(C)C + [H] | 416
- methylsulfonyl: CC(C)(C)CCCCS(C)(=O)=O | CC(C)(C)[CH]CCCS(C)(=O)=O + [H] | 416
- bromo: CC(C)(C)CCCCBr | CC(C)(C)[CH]CCCBr + [H] | 416
- phenyl: CC(C)(C)CCCCc1ccccc1 | CC(C)(C)[CH]CCCc1ccccc1 + [H] | 416
- ethyl: CCCCCCC(C)(C)C | CCCCC[CH]C(C)(C)C + [H] | 416
- methyl: CCCCCC(C)(C)C | CCCC[CH]C(C)(C)C + [H] | 416
- hydroxymethyl: CC(C)(C)CCCCCO | CC(C)(C)[CH]CCCCO + [H] | 416
- isopropyl: CC(C)CCCCC(C)(C)C | CC(C)CCC[CH]C(C)(C)C + [H] | 416
- acetoxy: CC(=O)OCCCCC(C)(C)C | CC(=O)OCCC[CH]C(C)(C)C + [H] | 416
- ethynyl: C#CCCCCC(C)(C)C | C#CCCC[CH]C(C)(C)C + [H] | 416
- acetamido: CC(=O)NCCCCC(C)(C)C | CC(=O)NCCC[CH]C(C)(C)C + [H] | 416
- fluoro: CC(C)(C)CCCCF | CC(C)(C)[CH]CCCF + [H] | 416
- methoxycarbonyl: COC(=O)CCCCC(C)(C)C | COC(=O)CCC[CH]C(C)(C)C + [H] | 416
- trifluoromethyl: CC(C)(C)CCCCC(F)(F)F | CC(C)(C)[CH]CCCC(F)(F)F + [H] | 416